**Reaction enthalpies from bond strengths (computed, isolated molecules, 298.15 K, bond dissociation enthalpies in kJ/mol, from a machine-learned potential, ±3 kJ/mol)**

CC(C)CC=Cc1cccc([N+](=O)[O-])c1 + Br (hydrogen bromide) → CC(Br)CC=Cc1cccc([N+](=O)[O-])c1 + C (methane); broken C-C in CC(C)CC=Cc1cccc([N+](=O)[O-])c1 372, Br-H in Br (hydrogen bromide) 365; formed C-Br in CC(Br)CC=Cc1cccc([N+](=O)[O-])c1 298, C-H in C (methane) 438; ΔH 737 - 736 = 1 kJ/mol